Tautomers, computed (isolated molecules, 298.15 K, from a machine-learned potential, ±0.5 kcal/mol)

| tautomer A | tautomer B | ΔH (A to B) (kcal/mol) | ΔG (A to B) (kcal/mol) |
| --- | --- | --- | --- |
| COC=C(S)OCc1ccccc1 | COCC(=S)OCc1ccccc1 | -12.2 | -11.4 |
| COCC=C(S)OC=C(O)O | COCCC(=S)OCC(=O)O | -37.3 | -36.2 |
| COCC=C(S)OCC(=O)O | COCCC(=S)OCC(=O)O | -15.5 | -14.8 |
| COCCC(=S)OC=C(O)O | COCCC(=S)OCC(=O)O | -24.4 | -24.2 |